## Conformers of C=C(C)C[C@H](O)[C@H](O)Cc1ccccc1, computed (isolated molecules, atoms numbered as in the SMILES, hydrogens last, machine-learned potential, ±0.4 kJ/mol)

conformer: shape, energy above the lowest (kJ/mol)
1: C1-C2-C4-C5 99°; C2-C4-C5-O6 -62°; C4-C5-O6-H24 41°; C4-C5-C7-O8 -61°; C5-C7-O8-H26 -173°, 0.0
2: C1-C2-C4-C5 -115°; C2-C4-C5-O6 -79°; C4-C5-O6-H24 -172°; C4-C5-C7-O8 178°; C5-C7-O8-H26 -170°; hydrogen bond O6-H···O8 2.20 Å, 4.4
3: C1-C2-C4-C5 125°; C2-C4-C5-O6 -52°; C4-C5-O6-H24 -54°; C4-C5-C7-O8 178°; C5-C7-O8-H26 -37°; hydrogen bond O8-H···O6 2.15 Å, 8.7
4: C1-C2-C4-C5 -111°; C2-C4-C5-O6 -73°; C4-C5-O6-H24 -60°; C4-C5-C7-O8 178°; C5-C7-O8-H26 -34°; hydrogen bond O8-H···O6 2.14 Å, 10.5
5: C1-C2-C4-C5 112°; C2-C4-C5-O6 67°; C4-C5-O6-H24 -95°; C4-C5-C7-O8 72°; C5-C7-O8-H26 -69°; hydrogen bond O6-H···O8 2.19 Å, 10.9